**Geometry and vibrations, computed (isolated molecules, Å, at the energy minimum)**

C1C[C@@H]2SC[C@H]3NCC[C@@]23C1, C9H15NS

26
C9H15NS
C -2.405 0.467 -0.171
C -1.994 -0.428 0.994
C -0.596 -0.920 0.596
S 0.542 -1.185 1.987
C 1.225 0.480 1.794
C 1.309 0.701 0.292
N 2.388 -0.059 -0.356
C 1.801 -1.029 -1.291
C 0.477 -0.385 -1.668
C -0.001 0.191 -0.335
C -1.117 1.239 -0.447
H -3.252 1.112 0.061
H -2.673 -0.140 -1.039
H -1.921 0.170 1.905
H -2.680 -1.250 1.192
H -0.666 -1.867 0.059
H 2.198 0.531 2.282
H 0.569 1.220 2.256
H 1.436 1.769 0.089
H 2.953 -0.530 0.336
H 2.454 -1.179 -2.149
H 1.624 -2.000 -0.817
H 0.649 0.430 -2.375
H -0.230 -1.084 -2.113
H -0.987 2.000 0.328
H -1.103 1.746 -1.411

Vibrational wavenumbers, cm⁻¹: 76, 148, 184, 203, 272, 307, 351, 385, 430, 487, 539, 549, 612, 655, 723, 737, 793, 823, 866, 875, 889, 906, 938, 952, 973, 991, 1008, 1034, 1044, 1050, 1091, 1109, 1135, 1165, 1179, 1198, 1203, 1237, 1237, 1253, 1274, 1279, 1304, 1323, 1331, 1342, 1346, 1348, 1358, 1378, 1460, 1482, 1491, 1494, 1498, 1512, 1530, 2999, 3009, 3024, 3039, 3044, 3045, 3046, 3063, 3082, 3094, 3103, 3104, 3108, 3111, 3549
Zero-point energy: 145.5 kcal/mol
Entropy at 298.15 K (vibrations below 60 cm^-1 counted as 60): 393.7 J/(mol K)
Rotational constants (GHz): 1.362, 1.086, 0.798

C1C[C@@H]2SC[C@H]3NCC[C@]23C1, C9H15NS

26
C9H15NS
C 0.917 0.935 1.917
C 0.102 2.052 1.169
C 0.214 1.486 -0.227
S -0.347 1.983 -1.888
C 0.396 0.375 -2.457
C -0.262 -0.554 -1.446
N -0.248 -2.007 -1.293
C -1.171 -2.107 -0.109
C -1.309 -0.682 0.567
C -0.078 0.001 -0.040
C 1.077 -0.284 0.936
H 1.891 1.313 2.222
H 0.395 0.624 2.820
H -0.930 2.091 1.517
H 0.551 3.035 1.291
H 1.293 1.496 -0.413
H 0.091 0.191 -3.483
H 1.483 0.443 -2.394
H -1.316 -0.346 -1.658
H 0.677 -2.296 -0.991
H -0.784 -2.845 0.592
H -2.142 -2.452 -0.456
H -2.238 -0.204 0.260
H -1.297 -0.754 1.654
H 0.984 -1.232 1.464
H 2.051 -0.263 0.445

Vibrational wavenumbers, cm⁻¹: 161, 167, 178, 199, 240, 272, 364, 401, 433, 510, 547, 582, 605, 648, 667, 753, 765, 810, 856, 876, 888, 911, 926, 937, 964, 980, 1003, 1031, 1041, 1066, 1086, 1115, 1157, 1173, 1184, 1204, 1225, 1231, 1247, 1255, 1270, 1283, 1300, 1312, 1326, 1336, 1354, 1377, 1421, 1434, 1481, 1491, 1502, 1508, 1515, 1520, 1530, 2980, 2997, 3045, 3057, 3059, 3065, 3072, 3074, 3094, 3104, 3112, 3125, 3130, 3143, 3481
Zero-point energy: 146.0 kcal/mol
Entropy at 298.15 K (vibrations below 60 cm^-1 counted as 60): 388.8 J/(mol K)
Rotational constants (GHz): 1.239, 1.122, 0.717

OB(O)CBr, CH4BBrO2

9
CH4BBrO2
O 0.770 0.592 -1.496
B 0.139 -0.115 -0.522
O -0.288 -1.375 -0.774
C -0.048 0.627 0.863
Br -0.950 -0.486 2.184
H 0.846 0.091 -2.311
H -0.720 -1.767 -0.009
H -0.652 1.524 0.762
H 0.904 0.909 1.304

Vibrational wavenumbers, cm⁻¹: 55, 174, 309, 434, 461, 579, 637, 654, 801, 836, 1029, 1057, 1102, 1178, 1388, 1428, 1466, 3099, 3158, 3808, 3856
Zero-point energy: 39.3 kcal/mol
Entropy at 298.15 K (vibrations below 60 cm^-1 counted as 60): 334.0 J/(mol K)
Rotational constants (GHz): 9.061, 1.447, 1.257

C=C[C@@H](O)[C@@H]1CNC[C@@H]1[C@H](C)c1ccnnc1OC(F)(F)F, C14H18F3N3O2

40
C14H18F3N3O2
C -1.277 -4.628 -0.125
C -0.483 -3.767 -0.756
C -0.498 -2.278 -0.536
O -1.484 -1.875 0.390
C 0.911 -1.786 -0.160
C 1.350 -2.309 1.207
N 0.598 -1.432 2.112
C 0.664 -0.069 1.556
C 1.027 -0.264 0.067
C 0.224 0.626 -0.886
C 0.688 0.466 -2.334
C 0.357 2.068 -0.459
C 1.555 2.748 -0.471
C 1.584 4.075 -0.039
N 0.515 4.729 0.389
N -0.658 4.091 0.404
C -0.720 2.843 0.003
O -1.937 2.205 0.028
C -3.050 2.858 0.475
F -4.042 1.988 0.378
F -3.350 3.914 -0.262
F -2.945 3.230 1.740
H -1.223 -5.687 -0.327
H -2.003 -4.279 0.596
H 0.231 -4.126 -1.491
H -0.773 -1.814 -1.489
H -1.059 -1.861 1.265
H 1.598 -2.115 -0.941
H 2.437 -2.207 1.316
H 1.078 -3.350 1.370
H 0.928 -1.476 3.064
H -0.306 0.418 1.666
H 1.412 0.549 2.058
H 2.085 -0.014 -0.059
H -0.825 0.344 -0.806
H 0.119 1.114 -2.999
H 0.560 -0.561 -2.673
H 1.744 0.720 -2.436
H 2.466 2.269 -0.805
H 2.503 4.644 -0.030

Vibrational wavenumbers, cm⁻¹: 5, 28, 33, 48, 71, 84, 96, 103, 123, 148, 169, 180, 221, 230, 249, 257, 281, 302, 312, 336, 353, 402, 414, 430, 460, 510, 520, 541, 585, 593, 607, 617, 632, 666, 682, 715, 728, 778, 799, 803, 837, 850, 864, 874, 882, 943, 951, 958, 969, 974, 987, 1005, 1018, 1021, 1038, 1046, 1055, 1081, 1084, 1110, 1131, 1148, 1178, 1188, 1214, 1222, 1230, 1238, 1239, 1251, 1260, 1274, 1283, 1304, 1312, 1316, 1320, 1340, 1352, 1378, 1386, 1396, 1410, 1412, 1423, 1440, 1441, 1469, 1490, 1504, 1508, 1521, 1532, 1605, 1633, 1692, 2981, 3009, 3021, 3028, 3038, 3068, 3074, 3096, 3098, 3116, 3127, 3137, 3158, 3186, 3204, 3250, 3560, 3569
Zero-point energy: 200.7 kcal/mol
Entropy at 298.15 K (vibrations below 60 cm^-1 counted as 60): 616.1 J/(mol K)
Rotational constants (GHz): 0.426, 0.187, 0.154

C=C[C@@H](O)[C@@H]1CNC[C@H]1[C@@H](C)c1ccnnc1OC(F)(F)F, C14H18F3N3O2

40
C14H18F3N3O2
C -3.847 0.712 -2.601
C -3.750 1.059 -1.318
C -2.563 0.866 -0.412
O -3.027 0.507 0.884
C -1.521 -0.123 -0.931
C -2.052 -1.562 -0.927
N -1.725 -1.990 0.435
C -0.322 -1.607 0.586
C -0.290 -0.181 0.014
C 1.022 0.155 -0.706
C 1.086 1.630 -1.106
C 2.240 -0.255 0.085
C 3.154 -1.162 -0.400
C 4.260 -1.502 0.385
N 4.485 -0.998 1.586
N 3.611 -0.113 2.078
C 2.565 0.229 1.366
O 1.682 1.137 1.901
C 1.905 1.681 3.135
F 1.903 0.775 4.097
F 0.898 2.515 3.344
F 3.033 2.368 3.190
H -4.747 0.919 -3.162
H -3.045 0.218 -3.131
H -4.587 1.545 -0.831
H -2.069 1.840 -0.304
H -2.803 -0.425 1.032
H -1.222 0.180 -1.935
H -3.123 -1.619 -1.110
H -1.533 -2.163 -1.686
H -1.871 -2.981 0.576
H -0.010 -1.655 1.628
H 0.340 -2.258 -0.004
H -0.440 0.530 0.826
H 1.052 -0.450 -1.619
H 2.008 1.846 -1.644
H 0.249 1.882 -1.756
H 1.039 2.271 -0.229
H 3.018 -1.609 -1.375
H 4.997 -2.212 0.038

Vibrational wavenumbers, cm⁻¹: 17, 28, 37, 53, 65, 72, 87, 112, 122, 159, 169, 171, 184, 223, 238, 242, 310, 312, 325, 350, 362, 395, 414, 435, 466, 493, 517, 534, 540, 574, 606, 616, 628, 634, 665, 699, 716, 756, 797, 799, 849, 858, 875, 892, 910, 934, 951, 959, 975, 983, 986, 1009, 1020, 1027, 1038, 1046, 1076, 1093, 1110, 1117, 1138, 1149, 1156, 1171, 1209, 1220, 1232, 1246, 1259, 1263, 1265, 1275, 1279, 1292, 1297, 1316, 1327, 1342, 1358, 1366, 1377, 1387, 1408, 1416, 1421, 1439, 1459, 1468, 1483, 1505, 1511, 1512, 1528, 1603, 1634, 1688, 2951, 2968, 2988, 3007, 3045, 3074, 3088, 3100, 3113, 3119, 3136, 3148, 3165, 3186, 3205, 3235, 3540, 3619
Zero-point energy: 200.6 kcal/mol
Entropy at 298.15 K (vibrations below 60 cm^-1 counted as 60): 619.8 J/(mol K)
Rotational constants (GHz): 0.444, 0.182, 0.153

C=C[C@@H](O)[C@H]1CNC[C@H]1[C@@H](C)c1ccnnc1OC(F)(F)F, C14H18F3N3O2

40
C14H18F3N3O2
C -1.943 2.631 -1.942
C -1.008 2.877 -1.025
C 0.024 1.872 -0.614
O 1.341 2.359 -0.875
C -0.036 1.578 0.870
C -1.358 0.962 1.331
N -1.036 0.200 2.549
C 0.417 0.254 2.774
C 1.026 0.606 1.413
C 1.401 -0.578 0.494
C 2.543 -1.394 1.106
C 0.279 -1.512 0.103
C -0.448 -2.271 0.996
C -1.458 -3.103 0.509
N -1.760 -3.225 -0.774
N -1.037 -2.537 -1.661
C -0.082 -1.746 -1.235
O 0.666 -1.074 -2.184
C 0.272 -1.053 -3.485
F -0.955 -0.571 -3.635
F 0.344 -2.233 -4.071
F 1.112 -0.232 -4.104
H -1.999 1.670 -2.437
H -2.674 3.377 -2.217
H -0.950 3.845 -0.537
H -0.152 0.951 -1.178
H 1.388 2.590 -1.805
H 0.110 2.527 1.396
H -1.755 0.292 0.561
H -2.119 1.719 1.520
H -1.539 0.560 3.344
H 0.691 1.032 3.493
H 0.785 -0.693 3.171
H 1.962 1.146 1.561
H 1.781 -0.124 -0.419
H 2.893 -2.149 0.403
H 2.229 -1.906 2.015
H 3.381 -0.743 1.353
H -0.273 -2.209 2.058
H -2.064 -3.695 1.180

Vibrational wavenumbers, cm⁻¹: 22, 31, 52, 63, 67, 81, 100, 107, 118, 155, 168, 175, 187, 230, 233, 248, 262, 295, 316, 332, 352, 360, 384, 407, 432, 448, 483, 499, 544, 547, 590, 607, 632, 635, 664, 688, 716, 743, 758, 792, 828, 833, 861, 865, 894, 935, 947, 958, 960, 978, 985, 1017, 1022, 1035, 1048, 1078, 1082, 1088, 1100, 1121, 1133, 1144, 1157, 1186, 1213, 1223, 1228, 1238, 1241, 1260, 1264, 1267, 1272, 1298, 1307, 1317, 1333, 1346, 1350, 1366, 1368, 1394, 1402, 1416, 1420, 1435, 1449, 1468, 1472, 1502, 1507, 1525, 1538, 1600, 1633, 1690, 3006, 3010, 3021, 3038, 3054, 3058, 3076, 3086, 3100, 3120, 3121, 3141, 3152, 3200, 3238, 3238, 3578, 3827
Zero-point energy: 200.4 kcal/mol
Entropy at 298.15 K (vibrations below 60 cm^-1 counted as 60): 621.9 J/(mol K)
Rotational constants (GHz): 0.359, 0.266, 0.208